A distorted molecule: computed positions (Å) and forces (kJ/mol/Å, ±0.9); atoms in the order of the SMILES, hydrogens last

**C=C(C)CC[N+](C)(C)[O-]**

Energy above the relaxed shape: 767.0 kJ/mol

{"atoms": ["C", "C", "C", "C", "C", "N", "C", "C", "O", "H", "H", "H", "H", "H", "H", "H", "H", "H", "H", "H", "H", "H", "H", "H"],
 "positions": [[-0.671, -0.055, 3.016], [-0.973, -0.422, 1.866], [-2.631, -0.344, 1.558], [-0.036, -0.591, 0.739], [-0.016, 0.469, -0.051], [0.716, 0.161, -1.544], [2.056, -0.597, -1.344], [0.781, 1.185, -2.258], [-0.078, -0.958, -2.168], [0.46, 0.05, 3.315], [-1.565, 0.357, 3.798], [-3.232, -0.078, 2.367], [-2.654, 0.135, 0.517], [-2.687, -1.332, 1.152], [-0.433, -1.408, 0.351], [1.115, -0.718, 1.275], [0.731, 1.323, 0.17], [-0.717, 0.781, -0.372], [1.948, -1.485, -0.804], [2.663, 0.166, -0.941], [2.527, -0.612, -2.377], [1.47, 1.906, -2.055], [1.218, 0.863, -3.306], [-0.111, 1.607, -2.489]],
 "forces": [[166.1, 311.8, 803.1], [-505.7, 88.8, -358.6], [525.3, -108.9, -420.9], [398.2, -296.5, 772.4], [1828.8, 55.2, -44.6], [-113.7, -1269.2, 702.1], [-50.3, 350.6, -280.9], [231.4, 453.4, -902.4], [42.8, 210.6, 72.0], [-226.3, -17.5, -17.8], [283.8, -139.1, -187.8], [-78.0, 52.4, 82.7], [-70.3, 51.5, 182.1], [-119.7, -111.9, 56.2], [-60.1, -390.1, -275.4], [-311.2, -30.2, -151.3], [-147.2, -105.7, 66.5], [-1578.1, 681.5, -661.2], [-23.3, -99.3, 39.3], [107.7, 48.3, 155.7], [-105.3, -94.8, 101.3], [181.6, 206.1, 163.4], [-101.0, 35.0, 144.6], [-275.5, 118.1, -40.4]]}

Bond to hydrogen, length, relaxed length, force on H away from its neighbour:
C1–H10 1.175 1.082 -224.0
C1–H11 1.257 1.082 -364.2
C3–H12 1.042 1.088 122.5
C3–H13 1.146 1.090 -142.5
C3–H14 1.070 1.092 88.3
C4–H15 0.988 1.092 455.0
C4–H16 1.276 1.090 -341.3
C5–H17 1.156 1.091 -160.5
C5–H18 0.832 1.087 1840.9
C7–H19 1.045 1.083 107.1
C7–H20 1.055 1.090 156.4
C7–H21 1.135 1.085 -134.6
C8–H22 1.018 1.090 301.5
C8–H23 1.180 1.085 -175.3
C8–H24 1.013 1.084 300.9